Proton affinities of CC(=O)NCNC(=O)C(CC1CC1)C(N)=O (computed, isolated molecules, 298.15 K, ±0.6 kcal/mol):

| ion formed | atom | proton affinity (kcal/mol) |
| --- | --- | --- |
| CC(=O)NCNC(=[OH+])C(CC1CC1)C(N)=O | O | 230.0 |
| CC(=[OH+])NCNC(=O)C(CC1CC1)C(N)=O | O | 227.1 |
| CC(=O)NCNC(=O)C(CC1CC1)C(N)=[OH+] | O | 225.4 |